# Tautomeric equilibria, calculated (isolated molecules, 298.15 K, ±0.3 kcal/mol)

tautomer A: tautomer B; ΔH (A to B) (kcal/mol); ΔG (A to B) (kcal/mol)
C=NC(O)=CCO: C=NC(=O)CCO; -12.6; -12.7